# Computed bonds broken and formed (gas phase, 298.15 K, bond dissociation enthalpies in kJ/mol, machine-learned potential, ±2 kJ/mol)

COc1coc(N(C)C)n1 + hydrogen chloride, Cl -> COc1coc(N(C)CCl)n1 + hydrogen, [H][H]
Broken: C-H in COc1coc(N(C)C)n1 390, Cl-H in hydrogen chloride, Cl 431
Formed: C-Cl in COc1coc(N(C)CCl)n1 334, H-H in hydrogen, [H][H] 435
ΔH = 821 - 769 = 52 kJ/mol